**Bond lengths and angles (calculated, isolated molecules, atoms numbered as in the SMILES, hydrogens last)**

CC(C)(C)CC(=O)/C=C(\O)[C@H]1CO1:

bond,length (Å)
C1-C2,1.526
C2-C3,1.527
C2-C4,1.527
C2-C5,1.546
C5-C6,1.505
C6=O7,1.243
C6-C8,1.445
C8=C9,1.359
C9-O10,1.324
C9-C11,1.481
C11-C12,1.468
C12-O13,1.426
O13-C11,1.420

angle,value (degrees)
C1-C2-C3,109.2
C1-C2-C4,109.7
C1-C2-C5,110.7
C3-C2-C4,109.2
C3-C2-C5,107.3
C4-C2-C5,110.7
C2-C5-C6,113.8
C5-C6-O7,119.8
C5-C6-C8,119.0
O7-C6-C8,121.2
C6-C8-C9,119.9
C8-C9-O10,123.7
C8-C9-C11,123.4
O10-C9-C11,112.9

CC(C)(C)CC(=O)/C=C(\O)[Si](C)(C)C:

bond,length (Å)
C1-C2,1.527
C2-C3,1.526
C2-C4,1.527
C2-C5,1.545
C5-C6,1.507
C6=O7,1.240
C6-C8,1.449
C8=C9,1.364
C9-O10,1.339
C9-Si11,1.893
Si11-C12,1.862
Si11-C13,1.862
Si11-C14,1.864

angle,value (degrees)
C1-C2-C3,109.6
C1-C2-C4,109.1
C1-C2-C5,110.8
C3-C2-C4,109.2
C3-C2-C5,110.6
C4-C2-C5,107.4
C2-C5-C6,114.1
C5-C6-O7,119.7
C5-C6-C8,119.1
O7-C6-C8,121.2
C6-C8-C9,121.8
C8-C9-O10,121.6
C8-C9-Si11,124.7
O10-C9-Si11,113.7

CC(C)(C)CC(=O)/C=C(\O)c1ccc(F)cc1:

bond,length (Å)
C1-C2,1.527
C2-C3,1.527
C2-C4,1.526
C2-C5,1.546
C5-C6,1.506
C6=O7,1.244
C6-C8,1.441
C8=C9,1.368
C9-O10,1.325
C9-C11,1.473
C11:C12,1.398
C12:C13,1.386
C13:C14,1.385
C14-F15,1.340
C14:C16,1.382
C16:C17,1.388
C17:C11,1.397

angle,value (degrees)
C1-C2-C3,109.2
C1-C2-C4,109.7
C1-C2-C5,110.7
C3-C2-C4,109.3
C3-C2-C5,107.4
C4-C2-C5,110.6
C2-C5-C6,113.9
C5-C6-O7,119.6
C5-C6-C8,118.8
O7-C6-C8,121.6
C6-C8-C9,120.7
C8-C9-O10,121.2
C8-C9-C11,124.6
O10-C9-C11,114.3

CC(C)/C(O)=C/C(=O)CBr:

bond,length (Å)
C1-C2,1.529
C2-C3,1.528
C2-C4,1.497
C4-O5,1.325
C4=C6,1.364
C6-C7,1.437
C7=O8,1.238
C7-C9,1.510
C9-Br10,1.942

angle,value (degrees)
C1-C2-C3,111.0
C1-C2-C4,109.8
C3-C2-C4,110.6
C2-C4-O5,114.1
C2-C4-C6,123.7
O5-C4-C6,122.2
C4-C6-C7,120.5
C6-C7-O8,123.1
C6-C7-C9,118.7
O8-C7-C9,118.2
C7-C9-Br10,110.3

CC(C)/C(O)=C/C(=O)CC(C)(C)C:

bond,length (Å)
C1-C2,1.528
C2-C3,1.528
C2-C4,1.498
C4-O5,1.324
C4=C6,1.364
C6-C7,1.442
C7=O8,1.244
C7-C9,1.507
C9-C10,1.545
C10-C11,1.527
C10-C12,1.526
C10-C13,1.527

angle,value (degrees)
C1-C2-C3,110.9
C1-C2-C4,110.1
C3-C2-C4,110.4
C2-C4-O5,114.2
C2-C4-C6,123.8
O5-C4-C6,122.0
C4-C6-C7,120.7
C6-C7-O8,121.4
C6-C7-C9,119.0
O8-C7-C9,119.6
C7-C9-C10,114.0
C9-C10-C11,110.5
C9-C10-C12,110.7
C9-C10-C13,107.4

CC(C)/C(O)=C\C(=O)CC(C)(C)C:

bond,length (Å)
C1-C2,1.531
C2-C3,1.526
C2-C4,1.498
C4-O5,1.355
C4=C6,1.351
C6-C7,1.467
C7=O8,1.223
C7-C9,1.516
C9-C10,1.544
C10-C11,1.527
C10-C12,1.527
C10-C13,1.527

angle,value (degrees)
C1-C2-C3,111.3
C1-C2-C4,109.1
C3-C2-C4,111.7
C2-C4-O5,112.1
C2-C4-C6,127.0
O5-C4-C6,120.9
C4-C6-C7,125.7
C6-C7-O8,123.8
C6-C7-C9,116.3
O8-C7-C9,119.9
C7-C9-C10,114.1
C9-C10-C11,111.0
C9-C10-C12,107.4
C9-C10-C13,110.5